Calculated bond lengths and angles (isolated molecules, atoms numbered as in the SMILES, hydrogens last)

N#CC[C@H](N)C(=O)NCCN:

| bond | length (Å) |
| --- | --- |
| N1#C2 | 1.156 |
| C2-C3 | 1.462 |
| C3-C4 | 1.538 |
| C4-N5 | 1.452 |
| C4-C6 | 1.533 |
| C6=O7 | 1.223 |
| C6-N8 | 1.340 |
| N8-C9 | 1.444 |
| C9-C10 | 1.516 |
| C10-N11 | 1.462 |

| angle | value (degrees) |
| --- | --- |
| N1-C2-C3 | 175.5 |
| C2-C3-C4 | 110.1 |
| C3-C4-N5 | 115.4 |
| C3-C4-C6 | 108.7 |
| N5-C4-C6 | 112.0 |
| C4-C6-O7 | 120.2 |
| C4-C6-N8 | 115.1 |
| O7-C6-N8 | 124.7 |
| C6-N8-C9 | 122.4 |
| N8-C9-C10 | 110.0 |
| C9-C10-N11 | 109.5 |

CC(=O)NCc1cc(F)cc(NN)c1C(=O)OCBr:

| bond | length (Å) |
| --- | --- |
| C1-C2 | 1.508 |
| C2=O3 | 1.221 |
| C2-N4 | 1.358 |
| N4-C5 | 1.449 |
| C5-C6 | 1.516 |
| C6:C7 | 1.384 |
| C7:C8 | 1.389 |
| C8-F9 | 1.339 |
| C8:C10 | 1.364 |
| C10:C11 | 1.407 |
| C11-N12 | 1.361 |
| N12-N13 | 1.401 |
| C11:C14 | 1.429 |
| C14-C15 | 1.470 |
| C15=O16 | 1.216 |
| C15-O17 | 1.351 |
| O17-C18 | 1.397 |
| C18-Br19 | 1.950 |
| C14:C6 | 1.424 |

| angle | value (degrees) |
| --- | --- |
| C1-C2-O3 | 122.0 |
| C1-C2-N4 | 115.4 |
| O3-C2-N4 | 122.6 |
| C2-N4-C5 | 122.6 |
| N4-C5-C6 | 112.0 |
| C5-C6-C7 | 114.3 |
| C5-C6-C14 | 125.8 |
| C7-C6-C14 | 119.8 |
| C6-C7-C8 | 119.5 |
| C7-C8-F9 | 118.0 |
| C7-C8-C10 | 123.2 |
| F9-C8-C10 | 118.7 |
| C8-C10-C11 | 118.7 |
| C10-C11-N12 | 118.5 |